Distorted molecules: calculated positions (bohr) and forces (hartree/bohr, ±0.00018); atoms in the order of the SMILES, hydrogens last

## C=CCC/C(=N\C)OC

Energy above the relaxed shape: 0.0061 hartree

atom  x (bohr)  y (bohr)  z (bohr)  Fx (hartree/bohr)  Fy (hartree/bohr)  Fz (hartree/bohr)
C1    -3.770    -1.343    -4.487    0.0023             -0.0448            -0.0195
C2    -1.811    -0.401    -3.216    0.0003             -0.0023            -0.0012
C3    0.619     -1.778    -2.781    0.0004             -0.0005            0.0004
C4    1.162     -2.209    0.038     0.0004             0.0001             0.0001
C5    1.399     0.242     1.451     -0.0004            -0.0004            0.0001
N6    -0.088    1.234     3.042     -0.0002            -0.0002            -0.0002
C7    -2.394    -0.112    3.705     0.0003             0.0002             0.0000
O8    3.549     1.441     0.764     0.0003             0.0005             0.0000
C9    3.952     3.845     1.910     0.0000             -0.0007            0.0001
H10   -3.682    -3.399    -5.396    -0.0022            0.0491             0.0217
H11   -5.490    -0.273    -4.742    -0.0002            -0.0018            -0.0009
H12   -1.954    1.482     -2.410    -0.0005            -0.0003            -0.0003
H13   0.557     -3.603    -3.738    -0.0002            0.0003             -0.0001
H14   2.185     -0.704    -3.583    0.0000             0.0002             0.0000
H15   -0.332    -3.350    0.870     0.0000             0.0000             0.0000
H16   2.941     -3.230    0.237     -0.0003            0.0002             0.0000
H17   -3.552    -0.546    2.054     0.0000             -0.0001            0.0000
H18   -1.988    -1.877    4.692     0.0000             0.0000             0.0000
H19   -3.499    1.073     4.966     -0.0001            0.0000             0.0000
H20   5.740     4.514     1.163     0.0001             0.0000             -0.0001
H21   4.033     3.666     3.956     0.0000             0.0001             -0.0002
H22   2.429     5.137     1.426     -0.0002            0.0003             0.0001

## C[S@](=O)[C@H](Cc1ccc(C#N)cc1)N=O

Energy above the relaxed shape: 0.2134 hartree

atom  x (bohr)  y (bohr)  z (bohr)  Fx (hartree/bohr)  Fy (hartree/bohr)  Fz (hartree/bohr)
C1    3.889     -5.802    -0.877    -0.0333            -0.0025            0.0712
S2    2.851     -2.602    -1.112    0.0162             0.0301             -0.0263
O3    5.062     -0.977    -2.064    -0.0272            -0.0257            0.0204
C4    2.179     -1.787    2.182     -0.0723            -0.0441            -0.0253
C5    1.651     1.216     2.171     -0.1341            -0.1338            0.1442
C6    -0.494    1.792     0.671     -0.0790            0.0234             0.0196
C7    -0.185    2.881     -1.702    -0.0330            -0.0371            0.0689
C8    -2.265    3.410     -3.015    -0.1145            0.0126             -0.0235
C9    -4.867    3.147     -2.167    0.0456             -0.0134            0.0661
C10   -7.233    3.754     -3.394    0.0365             0.0054             -0.0138
N11   -8.794    4.470     -4.758    -0.0078            -0.0035            0.0053
C12   -5.043    2.266     0.505     -0.1143            -0.0034            -0.0589
C13   -3.203    1.499     1.941     0.1353             0.0805             -0.2014
N14   4.310     -2.901    3.923     -0.2639            -0.2368            -0.0704
O15   5.654     -1.480    4.206     0.2862             0.2634             0.0779
H16   4.048     -6.494    -2.675    0.0087             -0.0151            -0.0458
H17   2.351     -6.974    0.174     0.0262             0.0224             -0.0170
H18   5.609     -5.812    0.210     0.0075             -0.0063            -0.0011
H19   0.340     -3.066    2.394     0.0340             0.0294             0.0037
H20   1.420     1.427     4.349     0.0041             0.0134             -0.0388
H21   3.166     1.698     1.557     0.1861             0.0842             -0.0698
H22   1.485     2.919     -2.621    0.0581             0.0058             -0.0206
H23   -2.107    4.031     -4.860    0.0065             0.0138             -0.0372
H24   -7.076    1.749     1.112     0.0319             0.0180             -0.0061
H25   -3.068    0.768     3.489     -0.0035            -0.0807            0.1789